Computed bonds broken and formed (gas phase, 298.15 K, bond dissociation enthalpies in kJ/mol, ±2 kJ/mol):

C=CN1CCC(O)CC1 + ClCl (chlorine) → OC1CCN(Cl)CC1 + C=CCl (vinyl chloride)
Broken: N-C in C=CN1CCC(O)CC1 405.8, Cl-Cl in ClCl (chlorine) 242.0
Formed: N-Cl in OC1CCN(Cl)CC1 247.4, C-Cl in C=CCl (vinyl chloride) 396.0
ΔH = 647.8 - 643.4 = 4.4 kJ/mol